**Calculated heats of reaction (gas phase, 298.15 K, ±3 kJ/mol)**

reaction                                                                                      type                                           reaction enthalpy (kJ/mol)
C=CCC(=O)SC + Cl (hydrogen chloride) = CSC(=O)CC(C)Cl                                         addition of hydrogen chloride to the C=C bond  -75
CC(S)=C=O + ClCl (chlorine) = O=C=C(S)CCl + Cl (hydrogen chloride)                            chlorination of a saturated carbon             -117
Cc1ccc(-c2cc(CO)no2)cc1 + C (methane) = CO (methanol) + Cc1ccc(-c2cc(C)no2)cc1                exchange of groups with methane                15
COCOC(=O)C(C)N + O (water) = CC(N)C(=O)O (alanine) + COCO                                     hydrolysis of the C(=O)-O bond                 6
Fc1ccc2ccc(C3CC3)cc2n1 + ClCl (chlorine) = Fc1ccc2ccc(C3CC3Cl)cc2n1 + Cl (hydrogen chloride)  chlorination of a saturated carbon             -117
COc1cccnc1Cl + ClCl (chlorine) = ClCOc1cccnc1Cl + Cl (hydrogen chloride)                      chlorination of a saturated carbon             -123